## Geometry (calculated, isolated molecules, Å, at the energy minimum)

18
C5H9NO3
H -1.491 -1.990 1.869
O 0.826 -1.997 -1.964
H 0.599 -2.414 -1.119
H -0.705 1.550 -1.189
N -0.246 -1.359 0.342
H 2.083 2.479 0.583
O 1.484 2.052 -0.044
C -0.772 -1.195 1.683
H 1.236 0.018 -1.995
H -1.237 -0.228 1.877
H 0.047 -1.323 2.390
C 0.357 1.765 0.637
C -0.636 1.036 -0.232
O 0.200 2.045 1.795
H -0.360 -0.438 -2.587
C 0.402 -0.673 -1.834
C -0.185 -0.393 -0.475
H -1.602 1.066 0.262

Structure: C/N=C(/CO)CC(=O)O